**Conformers, computed (gas phase, atoms numbered as in the SMILES, hydrogens last, ±0.4 kJ/mol)**

C=C(C)C[C@@H](C=O)NC(C)=O

| conformer | shape | energy above the lowest (kJ/mol) |
| --- | --- | --- |
| 1 | C1-C2-C4-C5 -111°; C2-C4-C5-C6 69°; C4-C5-C6-O7 121°; C4-C5-N8-C9 79°; C5-N8-C9-C10 174° | 0.00 |
| 2 | C1-C2-C4-C5 -108°; C2-C4-C5-C6 -75°; C4-C5-C6-O7 127°; C4-C5-N8-C9 67°; C5-N8-C9-C10 180° | 0.77 |
| 3 | C1-C2-C4-C5 110°; C2-C4-C5-C6 -53°; C4-C5-C6-O7 126°; C4-C5-N8-C9 74°; C5-N8-C9-C10 176° | 2.46 |
| 4 | C1-C2-C4-C5 114°; C2-C4-C5-C6 -177°; C4-C5-C6-O7 -74°; C4-C5-N8-C9 -180°; C5-N8-C9-C10 -172° | 2.83 |
| 5 | C1-C2-C4-C5 1°; C2-C4-C5-C6 -61°; C4-C5-C6-O7 133°; C4-C5-N8-C9 74°; C5-N8-C9-C10 174° | 4.56 |

C=C(C)C[C@@H](C=O)c1ccco1

| conformer | shape | energy above the lowest (kJ/mol) |
| --- | --- | --- |
| 1 | C1-C2-C4-C5 116°; C2-C4-C5-C6 179°; C4-C5-C6-O7 -7°; C4-C5-C8-C9 122° | 0.00 |
| 2 | C1-C2-C4-C5 -121°; C2-C4-C5-C6 54°; C4-C5-C6-O7 -118°; C4-C5-C8-C9 132° | 2.72 |
| 3 | C1-C2-C4-C5 -3°; C2-C4-C5-C6 167°; C4-C5-C6-O7 -6°; C4-C5-C8-C9 134° | 3.17 |
| 4 | C1-C2-C4-C5 -2°; C2-C4-C5-C6 168°; C4-C5-C6-O7 -4°; C4-C5-C8-C9 -38° | 3.26 |
| 5 | C1-C2-C4-C5 119°; C2-C4-C5-C6 174°; C4-C5-C6-O7 -4°; C4-C5-C8-C9 -44° | 3.33 |

C=C(C)C[C@@H](C=O)c1cccs1

| conformer | shape | energy above the lowest (kJ/mol) |
| --- | --- | --- |
| 1 | C1-C2-C4-C5 119°; C2-C4-C5-C6 178°; C4-C5-C6-O7 -4°; C4-C5-C8-C9 123° | 0.00 |
| 2 | C1-C2-C4-C5 -122°; C2-C4-C5-C6 56°; C4-C5-C6-O7 -120°; C4-C5-C8-C9 140° | 2.18 |
| 3 | C1-C2-C4-C5 4°; C2-C4-C5-C6 66°; C4-C5-C6-O7 -131°; C4-C5-C8-C9 143° | 3.51 |
| 4 | C1-C2-C4-C5 -7°; C2-C4-C5-C6 173°; C4-C5-C6-O7 -110°; C4-C5-C8-C9 148° | 5.20 |
| 5 | C1-C2-C4-C5 87°; C2-C4-C5-C6 -80°; C4-C5-C6-O7 -13°; C4-C5-C8-C9 -87° | 5.46 |

C=C[C@@H](C=O)CC(C)(C)C

| conformer | shape | energy above the lowest (kJ/mol) |
| --- | --- | --- |
| 1 | C1-C2-C3-C4 105°; C2-C3-C4-O5 101°; C2-C3-C6-C7 155°; C3-C6-C7-C8 173° | 0.00 |
| 2 | C1-C2-C3-C4 94°; C2-C3-C4-O5 123°; C2-C3-C6-C7 75°; C3-C6-C7-C8 56° | 1.61 |
| 3 | C1-C2-C3-C4 -111°; C2-C3-C4-O5 -99°; C2-C3-C6-C7 169°; C3-C6-C7-C8 -56° | 1.87 |
| 4 | C1-C2-C3-C4 18°; C2-C3-C4-O5 -103°; C2-C3-C6-C7 160°; C3-C6-C7-C8 175° | 4.27 |
| 5 | C1-C2-C3-C4 -112°; C2-C3-C4-O5 116°; C2-C3-C6-C7 151°; C3-C6-C7-C8 54° | 5.64 |

C=C[C@@H](C=O)CC1CCC1

| conformer | shape | energy above the lowest (kJ/mol) |
| --- | --- | --- |
| 1 | C1-C2-C3-C4 108°; C2-C3-C4-O5 121°; C2-C3-C6-C7 66°; C3-C6-C7-C8 170° | 0.00 |
| 2 | C1-C2-C3-C4 108°; C2-C3-C4-O5 110°; C2-C3-C6-C7 170°; C3-C6-C7-C8 -170° | 1.03 |
| 3 | C1-C2-C3-C4 108°; C2-C3-C4-O5 122°; C2-C3-C6-C7 67°; C3-C6-C7-C8 172° | 3.86 |
| 4 | C1-C2-C3-C4 -26°; C2-C3-C4-O5 115°; C2-C3-C6-C7 166°; C3-C6-C7-C8 -68° | 3.92 |
| 5 | C1-C2-C3-C4 133°; C2-C3-C4-O5 2°; C2-C3-C6-C7 -58°; C3-C6-C7-C8 -176° | 5.72 |